Computed enthalpies of isomers (isolated molecules, 298.15 K)

**C6H11NO2 (±0.19 kcal/mol)**

{"isomer": "CC(=O)C[C@@H]1O[C@@H]1CN", "relative_enthalpy_kcal_per_mol": 0.6}
{"isomer": "CC(=O)C[C@@H]1O[C@H]1CN", "relative_enthalpy_kcal_per_mol": 0.0}

**C9H17N7O4 (±0.9 kcal/mol)**

{"isomer": "CCO[C@@H]1NC[C@](NCn2ncnn2)([N+](=O)[O-])C[C@H]1O", "relative_enthalpy_kcal_per_mol": 69.2}
{"isomer": "C[C@@H](OCNC(=O)N[C@H]1CN1)Oc1nc(CNN)no1", "relative_enthalpy_kcal_per_mol": 30.0}
{"isomer": "CO[C@@H](CN)[C@@H](OC(=O)c1nnnn1C(N)=O)[C@@H](C)N", "relative_enthalpy_kcal_per_mol": 0.0}

**C16H16FNO3 (±0.3 kcal/mol)**

{"isomer": "C#C[C@@H]1C[C@@H](F)[C@H](OCc2ccc3ncoc3c2)CCO1", "relative_enthalpy_kcal_per_mol": 2.3}
{"isomer": "C#C[C@@H]1C[C@H](F)[C@@H](OCc2ccc3ncoc3c2)CCO1", "relative_enthalpy_kcal_per_mol": 2.0}
{"isomer": "C#C[C@@H]1C[C@@H](F)[C@@H](OCc2ccc3ncoc3c2)CCO1", "relative_enthalpy_kcal_per_mol": 1.2}
{"isomer": "C#C[C@@H]1C[C@H](F)[C@H](OCc2ccc3ncoc3c2)CCO1", "relative_enthalpy_kcal_per_mol": 0.0}

**C7H13BO3 (±0.2 kcal/mol)**

{"isomer": "C=C[C@@H](O/C=C\\CC)B(O)O", "relative_enthalpy_kcal_per_mol": 0.1}
{"isomer": "C=C[C@@H](O/C=C/CC)B(O)O", "relative_enthalpy_kcal_per_mol": 0.0}

**C3H7N (±0.2 kcal/mol)**

{"isomer": "CN1CC1", "relative_enthalpy_kcal_per_mol": 22.2}
{"isomer": "C1CNC1", "relative_enthalpy_kcal_per_mol": 16.8}
{"isomer": "C/C=C/N", "relative_enthalpy_kcal_per_mol": 0.0}

**C8H16N2O2S (±0.2 kcal/mol)**

{"isomer": "CO[C@@H]1CC[C@]2(O)NSC[C@H]2NC1", "relative_enthalpy_kcal_per_mol": 3.8}
{"isomer": "CO[C@@H]1CC[C@]2(O)NSC[C@@H]2NC1", "relative_enthalpy_kcal_per_mol": 2.7}
{"isomer": "CO[C@@H]1CC[C@@]2(O)NSC[C@H]2NC1", "relative_enthalpy_kcal_per_mol": 0.4}
{"isomer": "CO[C@@H]1CC[C@@]2(O)NSC[C@@H]2NC1", "relative_enthalpy_kcal_per_mol": 0.0}

**C13H20N2O2 (±0.3 kcal/mol)**

{"isomer": "CO[C@@](O)(c1ccc[nH]1)[C@@H]1C[C@H]2CC[C@@H]2CN1", "relative_enthalpy_kcal_per_mol": 8.8}
{"isomer": "CO[C@@](O)(c1ccc[nH]1)[C@@H]1C[C@@H]2CC[C@H]2CN1", "relative_enthalpy_kcal_per_mol": 4.3}
{"isomer": "CO[C@@](O)(c1ccc[nH]1)[C@@H]1C[C@@H]2CC[C@@H]2CN1", "relative_enthalpy_kcal_per_mol": 0.1}
{"isomer": "CO[C@@](O)(c1ccc[nH]1)[C@@H]1C[C@H]2CC[C@H]2CN1", "relative_enthalpy_kcal_per_mol": 0.0}

**C11H15OP (±0.2 kcal/mol)**

{"isomer": "CP(C)[C@@H]1C[C@@H]1/C=C\\c1ccco1", "relative_enthalpy_kcal_per_mol": 1.9}
{"isomer": "CP(C)[C@@H]1C[C@H]1/C=C\\c1ccco1", "relative_enthalpy_kcal_per_mol": 1.3}
{"isomer": "CP(C)[C@@H]1C[C@@H]1/C=C/c1ccco1", "relative_enthalpy_kcal_per_mol": 0.9}
{"isomer": "CP(C)[C@@H]1C[C@H]1/C=C/c1ccco1", "relative_enthalpy_kcal_per_mol": 0.0}